Effects of one substituent, computed (gas phase, 298.15 K, ±0.02 eV)

Addition of methanol to the carbonyl group with CO

substituent	molecule	product	reaction enthalpy (eV)
chloro	O=C(CCl)CC(F)(F)F	COC(O)(CCl)CC(F)(F)F	-0.546
aminomethyl	NCCC(=O)CC(F)(F)F	COC(O)(CCN)CC(F)(F)F	-0.517
ethynyl	C#CCC(=O)CC(F)(F)F	C#CCC(O)(CC(F)(F)F)OC	-0.493
2-furyl	O=C(Cc1ccco1)CC(F)(F)F	COC(O)(Cc1ccco1)CC(F)(F)F	-0.467
tert-butyl	CC(C)(C)CC(=O)CC(F)(F)F	COC(O)(CC(C)(C)C)CC(F)(F)F	-0.258

Bond dissociation enthalpy

substituent	molecule	product	bond dissociation enthalpy (eV)
aminomethyl	[N-]=[N+]=CC(=O)CCN	[N-]=[N+]=[C]C(=O)CCN + [H]	4.530
4-pyridyl	[N-]=[N+]=CC(=O)Cc1ccncc1	[N-]=[N+]=[C]C(=O)Cc1ccncc1 + [H]	4.530
4-cyanophenyl	N#Cc1ccc(CC(=O)C=[N+]=[N-])cc1	N#Cc1ccc(CC(=O)[C]=[N+]=[N-])cc1 + [H]	4.535
vinyl	C=CCC(=O)C=[N+]=[N-]	C=CCC(=O)[C]=[N+]=[N-] + [H]	4.549
cyano	N#CCC(=O)C=[N+]=[N-]	N#CCC(=O)[C]=[N+]=[N-] + [H]	4.682

Deprotonation enthalpy

substituent	molecule	product	deprotonation enthalpy (eV)
hydroxymethyl	O=[N+]([O-])c1ccc(CC(O)CO)cc1	O=[N+]([O-])c1ccc(CC([O-])CO)cc1	15.130
amino	NC(O)Cc1ccc([N+](=O)[O-])cc1	NC([O-])Cc1ccc([N+](=O)[O-])cc1	15.426
aminomethyl	NCC(O)Cc1ccc([N+](=O)[O-])cc1	NCC([O-])Cc1ccc([N+](=O)[O-])cc1	15.440
cyclobutyl	O=[N+]([O-])c1ccc(CC(O)C2CCC2)cc1	O=[N+]([O-])c1ccc(CC([O-])C2CCC2)cc1	15.491
ethyl	CCC(O)Cc1ccc([N+](=O)[O-])cc1	CCC([O-])Cc1ccc([N+](=O)[O-])cc1	15.558